Geometry and vibrations (computed, gas phase, Å, at the energy minimum):

CNc1ccc2ncoc2c1C(=O)[C@H]1CC[C@@H]2CCC[C@H]2C1, C18H22N2O2:

Vibrational wavenumbers, cm⁻¹: 20, 34, 64, 78, 81, 105, 117, 159, 174, 187, 194, 215, 247, 255, 263, 332, 339, 350, 371, 386, 404, 435, 467, 481, 489, 498, 582, 594, 624, 632, 639, 661, 668, 744, 765, 772, 789, 799, 821, 826, 847, 848, 870, 913, 918, 925, 931, 964, 967, 974, 985, 1006, 1023, 1043, 1073, 1081, 1090, 1102, 1115, 1120, 1135, 1149, 1157, 1164, 1178, 1184, 1201, 1217, 1240, 1248, 1266, 1279, 1286, 1289, 1304, 1318, 1322, 1325, 1328, 1333, 1346, 1347, 1353, 1375, 1393, 1404, 1408, 1422, 1440, 1454, 1484, 1486, 1492, 1494, 1500, 1501, 1502, 1521, 1530, 1568, 1594, 1640, 1654, 1682, 2969, 2982, 3011, 3015, 3017, 3036, 3037, 3045, 3064, 3068, 3068, 3075, 3083, 3086, 3095, 3096, 3113, 3144, 3206, 3226, 3280, 3509
Zero-point energy: 236.2 kcal/mol
Entropy at 298.15 K (vibrations below 60 cm^-1 counted as 60): 583.0 J/(mol K)
Rotational constants (GHz): 0.497, 0.177, 0.143

44
CNc1ccc2ncoc2c1C(=O)[C@H]1CC[C@@H]2CCC[C@H]2C1
H 2.57 0.45 1.14
H 1.11 3.16 -1.83
C -1.26 0.06 -2.09
C 1.17 -2.68 3.61
C -0.48 2.24 -2.63
H -1.64 3.24 -4.16
H 2.17 -2.58 0.96
H 0.06 0.76 1.74
H 1.19 -3.62 3.06
C -0.31 1.06 -1.84
C -0.16 -0.14 1.17
H -0.80 -3.37 4.27
C -2.44 1.32 -3.77
C -1.54 2.34 -3.57
C 2.29 -0.45 0.59
H -1.97 -1.64 3.12
O 1.61 1.85 -0.72
H -0.91 -0.41 3.79
C -0.06 -1.36 2.07
H -0.69 5.02 -3.07
C 1.35 -1.53 2.63
C 2.37 -1.66 1.52
H -0.15 -2.07 5.25
H 1.06 5.18 -2.92
C -2.30 0.16 -3.01
N 0.37 3.29 -2.50
H -1.16 -0.03 0.76
H 1.96 -2.72 4.36
C 0.26 4.51 -3.25
H -0.28 -2.25 1.46
C -0.92 -1.40 3.32
H 3.38 -1.75 1.92
H 1.58 -0.61 3.20
H -3.24 1.41 -4.49
H 3.00 -0.55 -0.23
H 0.62 -1.15 -0.55
H -2.71 -2.73 -1.78
C 0.88 -0.27 0.03
O -1.37 -1.17 -1.50
H 0.37 4.35 -4.32
C -2.46 -1.74 -2.11
C -0.23 -2.44 4.23
C 0.78 0.95 -0.86
N -3.05 -1.02 -3.00

CNc1ccc2occ(OC(=O)n3ccnn3)c2c1, C12H10N4O3:

Vibrational wavenumbers, cm⁻¹: 31, 40, 58, 78, 91, 143, 156, 159, 202, 230, 234, 251, 329, 351, 387, 412, 432, 461, 492, 552, 579, 580, 612, 620, 644, 702, 731, 755, 765, 768, 802, 802, 816, 833, 855, 874, 893, 940, 948, 950, 1001, 1055, 1074, 1098, 1109, 1136, 1152, 1158, 1179, 1204, 1217, 1247, 1288, 1292, 1306, 1318, 1348, 1378, 1392, 1462, 1476, 1486, 1497, 1523, 1540, 1542, 1544, 1618, 1653, 1675, 1825, 2997, 3084, 3140, 3177, 3216, 3218, 3286, 3309, 3329, 3617
Zero-point energy: 135.4 kcal/mol
Entropy at 298.15 K (vibrations below 60 cm^-1 counted as 60): 527.8 J/(mol K)
Rotational constants (GHz): 0.673, 0.212, 0.162

29
CNc1ccc2occ(OC(=O)n3ccnn3)c2c1
H 1.56 -5.03 -1.77
N -0.85 3.19 2.16
C -1.44 3.03 -1.48
O -1.04 1.08 -2.92
H 2.43 -6.16 0.64
H -1.66 4.49 0.06
H -0.75 4.19 2.17
H -0.10 3.12 4.09
C -0.09 2.51 3.19
H -1.81 3.67 -2.27
C 2.00 -5.21 0.43
C -0.45 1.36 0.61
H -0.56 1.56 3.44
C -0.86 2.66 0.87
C 0.58 -2.50 -1.32
C -1.04 1.73 -1.72
N 1.24 -3.23 0.92
C 1.58 -4.68 -0.75
O 0.26 -1.39 -0.67
C -0.26 -0.33 -1.38
H -0.07 0.71 1.38
H 0.95 2.31 2.91
H -0.49 -0.83 -3.54
N 1.77 -4.29 1.43
C -1.35 3.48 -0.18
O 0.47 -2.73 -2.48
C -0.56 0.90 -0.71
C -0.56 -0.18 -2.69
N 1.11 -3.44 -0.42

CNc1ccc2oncc2c1OC, C9H10N2O2:

Vibrational wavenumbers, cm⁻¹: 58, 79, 129, 158, 177, 207, 218, 252, 285, 312, 353, 402, 459, 501, 561, 583, 619, 658, 688, 714, 780, 794, 815, 884, 906, 922, 943, 978, 1009, 1097, 1102, 1156, 1181, 1184, 1190, 1209, 1233, 1280, 1307, 1341, 1371, 1456, 1464, 1480, 1488, 1500, 1502, 1514, 1517, 1532, 1574, 1651, 1678, 2998, 3027, 3083, 3101, 3137, 3153, 3206, 3226, 3256, 3585
Zero-point energy: 114.7 kcal/mol
Entropy at 298.15 K (vibrations below 60 cm^-1 counted as 60): 440.4 J/(mol K)
Rotational constants (GHz): 1.379, 0.660, 0.463

23
CNc1ccc2oncc2c1OC
C -0.39 0.61 0.28
N 0.77 -2.21 -3.16
H -0.85 2.48 -0.67
O 0.42 -0.89 -3.46
H 0.90 -3.31 -1.43
N -0.61 1.03 1.58
C 0.27 -1.14 -1.23
H -2.34 2.23 1.28
C 0.02 -0.71 0.07
C 1.44 -1.52 1.72
C -0.53 1.47 -0.83
H 1.67 -0.51 2.06
C -0.27 1.06 -2.13
H -0.82 3.11 1.50
C 0.13 -0.26 -2.30
C 0.68 -2.35 -1.87
C -1.39 2.23 1.81
O 0.13 -1.56 1.14
H -0.39 1.73 -2.97
H -1.58 2.32 2.88
H 1.42 -2.21 2.56
H -0.86 0.26 2.18
H 2.19 -1.84 1.00

CNc1cccc(C(=O)NC2(OC)COCOC2)c1NN, C13H20N4O4:

Vibrational wavenumbers, cm⁻¹: 27, 29, 50, 79, 88, 100, 115, 134, 149, 173, 189, 209, 216, 239, 254, 277, 299, 319, 325, 337, 347, 349, 371, 405, 446, 450, 468, 495, 530, 547, 562, 573, 585, 618, 642, 680, 733, 753, 763, 791, 794, 818, 840, 886, 889, 936, 949, 967, 969, 981, 994, 1065, 1096, 1101, 1104, 1109, 1124, 1135, 1140, 1154, 1177, 1186, 1193, 1202, 1213, 1228, 1242, 1252, 1279, 1289, 1305, 1316, 1336, 1346, 1348, 1376, 1380, 1422, 1437, 1461, 1469, 1476, 1493, 1499, 1502, 1505, 1509, 1520, 1521, 1530, 1534, 1554, 1584, 1634, 1654, 1677, 1696, 2963, 2988, 3017, 3035, 3062, 3072, 3096, 3130, 3135, 3137, 3149, 3159, 3186, 3201, 3215, 3438, 3513, 3544, 3570, 3619
Zero-point energy: 216.4 kcal/mol
Entropy at 298.15 K (vibrations below 60 cm^-1 counted as 60): 604.5 J/(mol K)
Rotational constants (GHz): 0.715, 0.150, 0.132

41
CNc1cccc(C(=O)NC2(OC)COCOC2)c1NN
C 2.22 2.47 0.69
N 3.13 -2.25 -0.64
H -2.38 -1.78 1.28
H 6.06 0.98 -0.07
C -2.78 -0.02 0.13
O -0.33 -1.55 0.28
H 2.89 -2.67 0.26
C 1.05 1.75 0.72
C -4.54 -2.15 -0.07
H 0.18 2.15 1.22
H -3.05 -0.45 2.25
H -4.59 1.15 1.90
O -4.42 -1.46 1.14
C 3.36 1.94 0.09
H -2.29 -1.55 -1.29
H -2.98 1.92 1.91
H -4.34 2.70 1.07
C 5.70 0.84 -1.09
N 4.43 0.16 -1.16
C -3.89 1.74 1.32
C -3.11 -0.96 1.29
H 5.64 1.81 -1.57
O -3.59 1.12 0.08
H -1.29 1.41 -0.07
H -2.99 -0.07 -2.01
H 4.46 -0.85 -1.14
N -1.40 0.45 0.20
N 2.09 -1.36 -1.05
C 2.15 -0.10 -0.42
C -0.28 -0.32 0.22
C -3.05 -0.77 -1.18
H 3.16 -3.00 -1.32
H -3.80 -2.97 -0.09
C 3.34 0.67 -0.48
H 2.26 3.45 1.14
H 4.26 2.52 0.06
H 1.19 -1.77 -0.86
H -5.55 -2.54 -0.13
H 6.43 0.24 -1.63
O -4.35 -1.32 -1.18
C 1.00 0.45 0.17

CNc1cccc(C(=O)O)c1Br, C8H8BrNO2:

Vibrational wavenumbers, cm⁻¹: 41, 59, 111, 164, 172, 187, 223, 275, 286, 300, 354, 409, 433, 481, 535, 586, 617, 624, 662, 719, 764, 768, 818, 895, 904, 985, 1042, 1103, 1129, 1152, 1161, 1194, 1207, 1242, 1318, 1351, 1384, 1435, 1469, 1498, 1508, 1527, 1554, 1619, 1644, 1805, 3007, 3076, 3144, 3194, 3215, 3234, 3626, 3774
Zero-point energy: 94.3 kcal/mol
Entropy at 298.15 K (vibrations below 60 cm^-1 counted as 60): 449.4 J/(mol K)
Rotational constants (GHz): 0.904, 0.631, 0.378

20
CNc1cccc(C(=O)O)c1Br
C 0.54 -0.25 0.75
C 2.47 -1.76 0.13
C -2.41 2.03 1.01
H -3.26 1.49 0.59
H -0.75 -0.38 -2.88
O 2.73 -2.26 1.19
H -0.85 1.32 2.22
C -0.38 -0.35 -1.86
H -2.10 2.79 0.28
N -1.35 1.13 1.37
C -0.64 0.44 0.42
Br 1.16 -0.08 2.53
C 0.78 -1.01 -1.52
H -2.75 2.54 1.91
O 3.28 -1.90 -0.94
H 1.34 -1.57 -2.26
H 4.01 -2.46 -0.64
H -1.99 0.89 -1.19
C 1.25 -0.97 -0.21
C -1.09 0.37 -0.91

CNc1cccc([C@H](C)[C@H](C#N)[C@@H](C)c2ccccc2)c1, C19H22N2:

Vibrational wavenumbers, cm⁻¹: 17, 29, 51, 62, 75, 82, 108, 140, 151, 178, 180, 196, 222, 240, 243, 259, 265, 270, 281, 331, 371, 412, 417, 421, 455, 471, 482, 508, 548, 557, 614, 617, 628, 633, 694, 712, 726, 732, 776, 796, 800, 848, 859, 886, 894, 906, 928, 957, 974, 981, 988, 1005, 1009, 1017, 1026, 1043, 1052, 1073, 1092, 1098, 1112, 1125, 1132, 1154, 1160, 1173, 1186, 1192, 1202, 1218, 1233, 1256, 1271, 1297, 1315, 1344, 1348, 1354, 1358, 1362, 1386, 1397, 1416, 1418, 1450, 1468, 1488, 1497, 1501, 1502, 1506, 1507, 1526, 1534, 1536, 1552, 1632, 1638, 1652, 1660, 2282, 2998, 3030, 3036, 3036, 3054, 3056, 3080, 3111, 3113, 3126, 3127, 3138, 3166, 3174, 3176, 3179, 3186, 3191, 3195, 3207, 3209, 3617
Zero-point energy: 230.1 kcal/mol
Entropy at 298.15 K (vibrations below 60 cm^-1 counted as 60): 608.8 J/(mol K)
Rotational constants (GHz): 0.472, 0.215, 0.178

43
CNc1cccc([C@H](C)[C@H](C#N)[C@@H](C)c2ccccc2)c1
C -0.49 2.49 -1.47
H -2.11 -2.76 1.66
C -1.39 1.31 4.31
N 1.42 -3.22 -1.15
H -1.83 0.63 -4.96
H -2.23 0.68 1.08
H -1.04 -1.06 0.19
H 1.47 0.52 1.28
C 1.59 -0.08 0.38
H -1.00 3.42 -1.25
C -0.54 1.98 -2.76
H 0.20 2.24 0.55
C -1.74 0.56 2.04
C -2.03 1.44 3.08
H 0.55 -1.37 3.61
H 3.51 0.79 -0.07
C 0.99 -1.46 0.75
H 3.61 -0.67 0.91
C -0.17 -0.58 3.45
C -0.52 -1.42 1.08
H 0.04 0.18 5.44
C 0.18 1.83 -0.45
H 0.36 -0.73 -4.35
H 3.26 -0.79 -0.81
C 0.13 0.78 -3.05
C 0.85 0.63 -0.73
C -0.80 -0.45 2.21
H -2.76 2.22 2.93
H -1.08 2.51 -3.53
H -0.60 1.72 -5.62
H 1.53 -1.82 1.62
C 3.08 -0.19 0.08
C -0.46 0.29 4.49
H 1.35 -0.79 -2.26
H -0.70 0.06 -6.20
C 0.82 0.13 -2.02
C 1.24 -2.45 -0.31
N 0.17 0.25 -4.33
C -0.80 0.69 -5.32
C -1.04 -2.81 1.43
H -0.53 -3.21 2.30
H -1.62 1.99 5.12
H -0.90 -3.51 0.60